## Computed enthalpies of isomers of C12H15BN4O5 (isolated molecules, 298.15 K, machine-learned potential, ±1.3 kJ/mol)

{"isomer": "ONc1cc(B(O)O)ccc1OCNN/C=C\\c1cnoc1", "delta_h_relative_to_the_lowest_isomer_listed_kj_per_mol": 0}
{"isomer": "ONc1cc(B(O)O)ccc1OCNN/C=C/c1cnoc1", "delta_h_relative_to_the_lowest_isomer_listed_kj_per_mol": 4}